## Calculated bonds broken and formed (gas phase, 298.15 K, bond dissociation enthalpies in kJ/mol, from a machine-learned potential, ±2 kJ/mol)

C#Cc1csc(SC)n1 + [H][H] (hydrogen) -> C (methane) + C#Cc1csc(S)n1: ΔH -49 kJ/mol
  broken: C-S in C#Cc1csc(SC)n1 288, H-H in [H][H] (hydrogen) 435
  formed: C-H in C (methane) 438, S-H in C#Cc1csc(S)n1 334